**Reaction energies, calculated (gas phase, 298.15 K, ±3 kJ/mol)**

| reaction | heat of reaction (kJ/mol) | ΔG (kJ/mol) |
| --- | --- | --- |
| CC(C)(C)CNS(=O)(=O)CC=O + ClCl ⇌ CC(C)(CCl)CNS(=O)(=O)CC=O + Cl | -117 | -113 |
| CC(C)(C)CNS(=O)(=O)CC=O + [H][H] ⇌ CC(C)(C)CNS(=O)(=O)CCO | -86 | -47 |
| CC(C)(C)CNS(=O)(=O)CCN + C ⇌ CC(C)C + CCNS(=O)(=O)CCN | 24 | 14 |
| CC(C)(C)CNS(=O)(=O)CCN + ClCl ⇌ CC(C)(C)CNS(=O)(=O)C(Cl)CN + Cl | -108 | -107 |
| CC(C)(C)CNS(=O)(=O)CCO + C ⇌ CC + CC(C)CNS(=O)(=O)CCO | 22 | 15 |
| CC(C)(C)CNS(=O)(=O)CCO + C ⇌ CC(C)C + CCNS(=O)(=O)CCO | 23 | 13 |
| CC(C)(C)CNS(=O)(=O)CF + ClCl ⇌ CC(C)(C)CNS(=O)(=O)C(F)Cl + Cl | -115 | -112 |
| CC(C)(C)CNS(=O)(=O)CF + ClCl ⇌ CC(C)(CCl)CNS(=O)(=O)CF + Cl | -117 | -114 |